**Geometry and vibrations of C=C(C)C(=O)C[S@@](C)=O, C6H10O2S (computed, isolated molecules, Å, at the energy minimum)**

19
C=C(C)C(=O)C[S@@](C)=O C6H10O2S
C -1.350 2.241 -0.284
H -1.476 2.767 0.662
H -1.255 2.969 -1.086
H -0.736 -2.712 1.095
H 0.849 2.171 -1.898
C 1.064 -0.522 1.104
H 1.993 0.033 0.992
C -0.149 1.348 -0.239
S 1.305 -2.011 0.068
H -1.018 -1.882 -0.464
C -0.170 0.302 0.809
H -2.255 1.655 -0.437
C 0.866 1.432 -1.109
O 1.612 -1.581 -1.315
H -0.381 -3.548 -0.446
O -1.185 0.085 1.450
C -0.392 -2.592 0.070
H 1.698 0.743 -1.096
H 0.980 -0.898 2.123

Harmonic vibrations (cm^-1): 30, 58, 122, 161, 173, 207, 242, 287, 318, 343, 368, 426, 461, 542, 627, 662, 693, 752, 822, 881, 953, 957, 968, 992, 1018, 1073, 1078, 1136, 1200, 1236, 1339, 1371, 1419, 1443, 1446, 1464, 1475, 1482, 1502, 1681, 1707, 3049, 3051, 3075, 3117, 3141, 3143, 3156, 3160, 3163, 3252
Zero-point energy: 95.0 kcal/mol
Entropy at 298.15 K (vibrations below 60 cm^-1 counted as 60): 422.8 J/(mol K)
Rotational constants (GHz): 2.274, 1.001, 0.826